**Proton affinities of N=C(Cc1ccccc1)Oc1ccccc1, computed (gas phase, 298.15 K, from a machine-learned potential, ±3 kJ/mol)**

{"ion_formed": "[NH2+]=C(Cc1ccccc1)Oc1ccccc1", "atom": "N", "proton_affinity_kj_per_mol": 975}
{"ion_formed": "N=C(Cc1ccccc1)[OH+]c1ccccc1", "atom": "O", "proton_affinity_kj_per_mol": 802}